Distorted molecules, calculated positions (Å), displacements from the relaxed shape (Å), forces (eV/Å, ±0.009) and work on the way back, half of force times distance (eV). Atoms in the order of the SMILES, hydrogens last

O=[N+]([O-])/N=C\C=C\F

atom,x (Å),y (Å),z (Å),dx (Å),dy (Å),dz (Å),Fx (eV/Å),Fy (eV/Å),Fz (eV/Å),work (eV)
O1,-2.024,1.058,1.434,0.000,0.000,0.000,0.005,0.064,-0.035,0.000
N2,-1.944,0.028,0.802,0.000,0.000,0.000,-0.886,0.080,0.288,0.000
O3,-2.664,-0.346,-0.099,0.000,0.000,0.000,-0.003,0.043,-0.055,0.000
N4,-0.922,-0.889,1.216,0.000,0.000,0.000,-2.377,0.337,0.702,0.000
C5,0.100,-0.647,0.556,-0.080,0.068,-0.030,5.500,-3.640,1.039,0.359
C6,0.471,0.261,-0.443,0.000,0.000,0.000,-0.708,1.544,-1.124,0.000
C7,1.691,0.278,-0.975,0.000,0.000,0.000,0.103,-0.120,0.056,0.000
F8,2.025,1.144,-1.922,0.000,0.000,0.000,-0.084,-0.074,0.109,0.000
H9,0.970,-1.395,0.880,0.000,0.000,0.000,-1.676,1.581,-0.755,0.000
H10,-0.281,0.963,-0.776,0.000,0.000,0.000,0.132,0.194,-0.239,0.000
H11,2.500,-0.385,-0.702,0.000,0.000,0.000,-0.008,-0.009,0.013,0.000

Sum of the work: 0.359 eV. Energy above the relaxed shape: 0.377 eV

CO[C@](O)(CCN)OC(C)=O

atom,x (Å),y (Å),z (Å),dx (Å),dy (Å),dz (Å),Fx (eV/Å),Fy (eV/Å),Fz (eV/Å),work (eV)
C1,-1.387,2.226,0.768,0.000,0.000,0.000,-0.098,0.066,-0.207,0.000
O2,-1.056,1.400,-0.341,0.000,0.000,0.000,0.797,-0.059,0.711,0.000
C3,-0.118,0.379,0.010,0.086,0.032,0.061,-5.224,-2.018,-4.189,0.385
O4,0.875,0.746,0.696,0.000,0.000,0.000,3.094,1.229,2.162,0.000
C5,0.138,-0.305,-1.384,0.000,0.000,0.000,0.611,0.427,0.814,0.000
C6,1.154,0.503,-2.175,0.000,0.000,0.000,-0.073,-0.097,-0.187,0.000
N7,2.457,0.444,-1.493,0.000,0.000,0.000,-0.078,-0.013,0.171,0.000
O8,-0.998,-0.541,0.774,0.000,0.000,0.000,0.708,0.116,0.318,0.000
C9,-0.437,-1.664,1.269,0.000,0.000,0.000,-0.392,0.158,0.080,0.000
C10,-1.365,-2.304,2.261,0.000,0.000,0.000,0.024,-0.082,0.003,0.000
O11,0.641,-2.097,0.959,0.000,0.000,0.000,0.226,-0.023,-0.009,0.000
H12,-0.494,2.681,1.191,0.000,0.000,0.000,0.015,0.065,0.046,0.000
H13,-2.045,2.995,0.376,0.000,0.000,0.000,-0.001,0.042,0.055,0.000
H14,-1.906,1.656,1.536,0.000,0.000,0.000,-0.025,-0.016,0.035,0.000
H15,1.670,0.685,0.125,0.000,0.000,0.000,0.397,0.037,-0.032,0.000
H16,0.526,-1.303,-1.197,0.000,0.000,0.000,0.036,-0.036,-0.054,0.000
H17,-0.793,-0.389,-1.941,0.000,0.000,0.000,-0.066,0.158,0.290,0.000
H18,0.843,1.546,-2.216,0.000,0.000,0.000,-0.003,-0.009,0.004,0.000
H19,1.197,0.127,-3.201,0.000,0.000,0.000,0.041,0.028,-0.016,0.000
H20,3.119,1.076,-1.919,0.000,0.000,0.000,0.033,0.026,0.007,0.000
H21,2.844,-0.489,-1.555,0.000,0.000,0.000,-0.004,0.001,0.005,0.000
H22,-0.971,-3.271,2.552,0.000,0.000,0.000,-0.012,-0.006,0.007,0.000
H23,-1.449,-1.660,3.135,0.000,0.000,0.000,0.003,-0.004,-0.016,0.000
H24,-2.358,-2.410,1.830,0.000,0.000,0.000,-0.008,0.007,-0.001,0.000

Sum of the work: 0.385 eV. Energy above the relaxed shape: 0.355 eV

O=C(O)/C=C(/O)CS

atom,x (Å),y (Å),z (Å),dx (Å),dy (Å),dz (Å),Fx (eV/Å),Fy (eV/Å),Fz (eV/Å),work (eV)
O1,-1.756,-1.132,-0.011,0.065,0.060,0.172,3.027,-35.478,-10.890,1.903
C2,-1.862,-0.203,0.303,-0.034,-0.164,0.113,-1.342,36.991,10.407,2.422
O3,-2.929,0.599,0.359,0.061,-0.027,-0.026,13.551,11.552,-0.178,-0.260
C4,-0.836,0.873,0.534,-0.147,0.052,0.048,7.792,-1.585,0.389,0.605
C5,0.591,0.264,0.347,-0.005,-0.187,0.004,-4.786,10.674,4.168,0.978
O6,1.488,1.467,0.757,-0.062,0.132,0.071,2.693,-5.543,-2.830,0.550
C7,1.065,-0.979,0.038,-0.005,-0.082,0.158,-1.062,0.205,-8.845,0.705
S8,2.683,-0.861,-1.132,0.078,-0.041,-0.046,-1.304,0.078,0.928,0.074
H9,-3.560,0.170,0.387,0.129,0.174,0.215,-18.315,-11.633,0.484,2.141
H10,-0.798,2.039,0.956,0.104,0.222,0.113,-0.587,-3.656,-1.374,0.514
H11,2.440,1.039,0.358,0.047,0.029,0.022,-3.278,2.036,1.556,0.030
H12,1.245,-1.700,0.664,-0.083,-0.201,-0.089,1.117,-3.647,3.821,-0.150
H13,0.198,-1.338,-0.752,-0.090,0.079,-0.094,2.387,0.191,2.025,0.195
H14,2.056,-0.182,-2.121,-0.033,0.009,0.027,0.107,-0.185,0.341,-0.002

Sum of the work: 9.704 eV. Energy above the relaxed shape: 9.249 eV

Cc1ccc([C@H]2N[C@@H]2Br)cc1

atom,x (Å),y (Å),z (Å),dx (Å),dy (Å),dz (Å),Fx (eV/Å),Fy (eV/Å),Fz (eV/Å),work (eV)
C1,-2.764,-2.198,0.496,0.000,0.000,0.000,-0.042,0.181,-0.003,0.000
C2,-1.628,-1.224,0.352,0.000,0.000,0.000,1.205,-1.947,-0.120,0.000
C3,-1.765,0.116,0.355,0.101,-0.036,-0.011,-6.349,2.048,0.694,0.361
C4,-0.823,1.058,0.243,0.000,0.000,0.000,2.309,0.877,-0.261,0.000
C5,0.491,0.611,0.101,0.000,0.000,0.000,0.406,0.197,-0.053,0.000
C6,1.590,1.593,-0.068,0.000,0.000,0.000,-0.005,-0.034,0.033,0.000
N7,2.975,1.086,0.051,0.000,0.000,0.000,0.046,0.015,0.005,0.000
C8,2.502,1.541,-1.231,0.000,0.000,0.000,0.039,0.008,-0.012,0.000
Br9,3.178,3.180,-1.954,0.000,0.000,0.000,-0.011,0.004,0.002,0.000
C10,0.737,-0.759,0.090,0.000,0.000,0.000,0.025,0.004,-0.007,0.000
C11,-0.313,-1.661,0.214,0.000,0.000,0.000,0.196,-0.432,-0.017,0.000
H12,-3.214,-2.130,1.486,0.000,0.000,0.000,0.000,0.016,0.001,0.000
H13,-3.547,-1.996,-0.235,0.000,0.000,0.000,-0.003,0.011,0.004,0.000
H14,-2.421,-3.221,0.353,0.000,0.000,0.000,0.024,0.059,-0.002,0.000
H15,-2.880,0.516,0.477,0.000,0.000,0.000,2.301,-0.835,-0.254,0.000
H16,-1.028,2.121,0.257,0.000,0.000,0.000,-0.172,-0.137,0.019,0.000
H17,1.397,2.588,0.315,0.000,0.000,0.000,0.000,-0.002,-0.008,0.000
H18,3.572,1.782,0.481,0.000,0.000,0.000,-0.015,-0.010,-0.011,0.000
H19,2.390,0.794,-2.002,0.000,0.000,0.000,-0.005,-0.010,-0.006,0.000
H20,1.756,-1.110,0.001,0.000,0.000,0.000,-0.014,0.009,0.003,0.000
H21,-0.106,-2.723,0.206,0.000,0.000,0.000,0.063,-0.023,-0.006,0.000

Sum of the work: 0.361 eV. Energy above the relaxed shape: 0.380 eV

Nc1ccc([C@H]2NC(=O)[C@@H]2Cl)cc1

atom,x (Å),y (Å),z (Å),dx (Å),dy (Å),dz (Å),Fx (eV/Å),Fy (eV/Å),Fz (eV/Å),work (eV)
N1,1.993,-1.661,-2.879,-0.031,-0.031,0.067,1.192,-3.501,-3.394,0.078
C2,1.219,-1.016,-1.960,0.004,-0.011,0.040,-1.680,2.091,-1.472,0.044
C3,0.646,0.256,-2.231,-0.047,-0.011,0.005,1.132,-1.125,-0.113,0.021
C4,-0.097,0.917,-1.288,-0.033,0.010,-0.024,0.702,-2.044,0.846,0.032
C5,-0.301,0.278,-0.066,0.016,-0.024,-0.029,-1.389,1.391,0.836,0.040
C6,-1.119,1.101,0.930,-0.031,0.073,-0.091,0.890,-3.250,2.383,0.241
N7,-2.074,0.191,1.786,-0.113,-0.016,-0.081,7.552,6.815,3.042,0.604
C8,-1.463,0.573,3.026,-0.055,0.009,-0.039,-0.835,-1.384,1.381,0.010
O9,-1.686,0.278,4.224,-0.015,-0.037,0.017,0.545,0.941,-3.893,0.055
C10,-0.342,1.401,2.305,-0.010,0.007,-0.030,-1.184,-0.623,0.076,-0.003
Cl11,-0.264,3.100,2.777,0.013,0.002,0.014,-0.049,-0.033,-0.057,0.001
C12,0.212,-1.018,0.219,0.008,-0.047,0.024,-1.887,4.394,-0.673,0.119
C13,0.893,-1.563,-0.768,-0.067,0.054,0.001,3.658,-6.054,0.289,0.286
H14,1.891,-1.404,-3.902,0.018,-0.076,-0.008,-0.004,0.120,2.090,0.013
H15,2.047,-2.774,-2.926,-0.009,-0.141,-0.049,-0.428,3.388,0.935,0.260
H16,0.872,0.717,-3.150,-0.011,-0.038,0.033,0.140,0.487,-1.073,0.028
H17,-0.481,1.872,-1.473,-0.018,-0.020,-0.006,-0.552,1.178,-0.218,0.006
H18,-1.595,1.997,0.616,0.001,0.098,0.010,-0.375,0.456,-0.758,-0.018
H19,-2.742,-0.399,1.658,0.028,-0.048,0.007,-5.126,-4.333,-1.423,-0.027
H20,0.668,0.975,2.453,-0.002,-0.005,0.058,-0.658,0.094,-0.453,0.013
H21,0.042,-1.436,1.137,0.032,0.030,-0.001,-0.352,-1.186,1.983,0.024
H22,1.412,-2.623,-0.576,0.052,-0.019,-0.005,-1.295,2.177,-0.333,0.054

Sum of the work: 1.879 eV. Energy above the relaxed shape: 1.929 eV

COc1ccc(COCCN)cc1

atom,x (Å),y (Å),z (Å),dx (Å),dy (Å),dz (Å),Fx (eV/Å),Fy (eV/Å),Fz (eV/Å),work (eV)
C1,-3.654,-1.079,2.993,0.003,0.036,-0.042,1.871,-3.410,2.819,0.118
O2,-3.571,-0.546,1.789,-0.007,-0.006,0.042,1.020,1.296,-3.448,0.080
C3,-2.368,-0.719,1.094,0.020,-0.018,0.009,-3.517,1.784,-1.323,0.057
C4,-1.309,-1.391,1.519,-0.022,-0.007,-0.069,0.849,-2.924,5.480,0.188
C5,-0.199,-1.528,0.771,-0.073,-0.058,-0.044,3.991,0.165,-0.853,0.132
C6,-0.082,-0.879,-0.493,-0.030,0.024,-0.047,2.436,-2.834,2.167,0.121
C7,1.197,-1.040,-1.313,0.001,-0.038,-0.029,-0.720,2.654,4.453,0.115
O8,1.690,0.127,-1.788,0.055,-0.124,-0.014,0.490,4.808,-0.515,0.281
C9,2.021,1.155,-0.730,-0.065,0.042,0.017,2.230,-4.156,-0.333,0.163
C10,2.526,2.389,-1.374,0.000,-0.022,0.017,-2.212,1.019,-2.538,0.033
N11,3.613,2.269,-2.328,0.004,-0.021,0.030,-1.165,-1.540,-2.095,0.018
C12,-1.141,-0.211,-0.922,0.031,0.011,0.015,-2.818,0.045,1.141,0.035
C13,-2.326,-0.156,-0.173,-0.002,-0.040,0.011,0.677,0.334,-0.225,0.009
H14,-2.936,-0.679,3.721,-0.031,0.021,0.013,0.364,-0.205,-0.231,0.009
H15,-3.594,-2.225,2.991,-0.052,-0.025,-0.001,0.346,1.266,-0.037,0.025
H16,-4.553,-0.913,3.456,0.094,-0.044,0.054,-2.575,0.846,0.485,0.127
H17,-1.337,-1.868,2.613,-0.026,-0.028,0.048,0.162,1.064,-2.610,0.080
H18,0.762,-1.970,1.238,0.029,0.022,0.020,-1.840,0.432,-0.909,0.031
H19,1.971,-1.335,-0.668,-0.022,0.147,0.033,0.825,-1.867,1.102,0.128
H20,1.055,-1.585,-2.118,0.042,0.024,0.052,-0.612,-3.189,-3.567,0.144
H21,1.218,1.236,-0.036,-0.068,-0.063,-0.013,-0.870,0.473,0.236,-0.013
H22,2.879,0.613,-0.132,-0.046,-0.031,0.083,-1.214,1.087,-0.830,0.023
H23,1.604,2.895,-1.957,-0.062,0.043,-0.059,1.982,-0.982,1.293,0.121
H24,2.859,3.076,-0.649,0.030,-0.030,-0.040,0.067,0.874,1.154,0.035
H25,3.292,1.579,-3.107,-0.062,-0.017,-0.058,1.166,1.491,2.032,0.108
H26,4.463,1.944,-1.886,0.020,0.000,0.015,-0.127,-0.301,-0.122,0.002
H27,-1.069,0.170,-1.860,0.055,-0.065,0.056,-0.252,1.477,-2.570,0.127
H28,-3.173,0.361,-0.555,0.020,-0.049,-0.001,-0.555,0.291,-0.156,0.013

Sum of the work: 2.308 eV. Energy above the relaxed shape: 2.304 eV